**Reaction energies (calculated, isolated molecules, 298.15 K, ±0.03 eV)**

| reaction | type | ΔH (eV) | Gibbs energy of reaction (eV) |
| --- | --- | --- | --- |
| C=Cc1ncc(S(C)(=O)=O)cn1 + nitric acid, O[N+](=O)[O-] = C=Cc1ncc(S(C)(=O)=O)c([N+](=O)[O-])n1 + water, O | nitration of the aromatic ring with nitric acid | -0.984 | -0.907 |
| C=Cc1ncc(S(C)(=O)=O)cn1 + hydrogen, [H][H] = CCc1ncc(S(C)(=O)=O)cn1 | hydrogenation of the C=C bond | -1.246 | -0.886 |
| C=Cc1ncc(S(C)(=O)=O)cn1 + methane, C = ethylene, C=C + Cc1ncc(S(C)(=O)=O)cn1 | exchange of groups with methane | 0.276 | 0.201 |
| C=Cc1ncc(S(C)(=O)=O)cn1 + water, O = CC(O)c1ncc(S(C)(=O)=O)cn1 | addition of water to the C=C bond | -0.466 | 0.020 |
| C=Cc1ncc(S(C)(=O)=O)cn1 + chlorine, ClCl = C=Cc1ncc(S(=O)(=O)CCl)cn1 + hydrogen chloride, Cl | chlorination of a saturated carbon | -0.996 | -0.964 |
| C=Cc1ncc(S(C)(=O)=O)cn1 + 1,3-butadiene, C=CC=C = CS(=O)(=O)c1cnc(C2CC=CCC2)nc1 | Diels-Alder reaction with 1,3-butadiene | -1.651 | -1.009 |
| C=Cc1ncc(S(C)(=O)=O)cn1 + hydrogen chloride, Cl = CS(=O)(=O)c1cnc(CCCl)nc1 | addition of hydrogen chloride to the C=C bond | -0.562 | -0.094 |
| C=Cc1ncc(S(C)(=O)=O)cn1 + hydrogen bromide, Br = CS(=O)(=O)c1cnc(CCBr)nc1 | addition of hydrogen bromide to the C=C bond | -0.661 | -0.183 |
| C=Cc1ncc(S)cn1 + hydrogen chloride, Cl = CC(Cl)c1ncc(S)cn1 | addition of hydrogen chloride to the C=C bond | -0.570 | -0.105 |
| C=Cc1ncc(S)cn1 + water, O = CC(O)c1ncc(S)cn1 | addition of water to the C=C bond | -0.479 | 0.006 |
| C=Cc1ncc(S)cn1 + hydrogen bromide, Br = Sc1cnc(CCBr)nc1 | addition of hydrogen bromide to the C=C bond | -0.658 | -0.189 |
| C=Cc1ncc(S)cn1 + hydrogen bromide, Br = CC(Br)c1ncc(S)cn1 | addition of hydrogen bromide to the C=C bond | -0.678 | -0.204 |
| C=Cc1ncc(S)cn1 + water, O = OCCc1ncc(S)cn1 | addition of water to the C=C bond | -0.385 | 0.111 |
| C=Cc1ncc(S)cn1 + hydrogen chloride, Cl = Sc1cnc(CCCl)nc1 | addition of hydrogen chloride to the C=C bond | -0.558 | -0.098 |
| C=Cc1ncc(S)cn1 + methane, C = ethylene, C=C + Cc1ncc(S)cn1 | exchange of groups with methane | 0.285 | 0.213 |
| C=Cc1ncc(S)cn1 + nitric acid, O[N+](=O)[O-] = C=Cc1ncc(S)c([N+](=O)[O-])n1 + water, O | nitration of the aromatic ring with nitric acid | -1.120 | -1.029 |
| C=Cc1ncc([N+](=O)[O-])cn1 + hydrogen chloride, Cl = CC(Cl)c1ncc([N+](=O)[O-])cn1 | addition of hydrogen chloride to the C=C bond | -0.527 | -0.070 |
| C=Cc1ncc([N+](=O)[O-])cn1 + hydrogen, [H][H] = CCc1ncc([N+](=O)[O-])cn1 | hydrogenation of the C=C bond | -1.244 | -0.886 |
| C=Cc1ncc([N+](=O)[O-])cn1 + chlorine, ClCl = C=Cc1ncc([N+](=O)[O-])c(Cl)n1 + hydrogen chloride, Cl | chlorination of the aromatic ring | -1.074 | -1.049 |
| C=Cc1ncc([N+](=O)[O-])cn1 + water, O = O=[N+]([O-])c1cnc(CCO)nc1 | addition of water to the C=C bond | -0.362 | 0.132 |
| C=Cc1ncc([N+](=O)[O-])cn1 + hydrogen chloride, Cl = O=[N+]([O-])c1cnc(CCCl)nc1 | addition of hydrogen chloride to the C=C bond | -0.546 | -0.084 |
| C=Cc1ncc([N+](=O)[O-])cn1 + hydrogen bromide, Br = O=[N+]([O-])c1cnc(CCBr)nc1 | addition of hydrogen bromide to the C=C bond | -0.643 | -0.171 |
| C=Cc1ncc([N+](=O)[O-])cn1 + 3 hydrogen, [H][H] = C=Cc1ncc(N)cn1 + 2 water, O | reduction of the nitro group with hydrogen | -4.871 | -4.729 |
| C=Cc1ncc([N+](=O)[O-])cn1 + water, O = CC(O)c1ncc([N+](=O)[O-])cn1 | addition of water to the C=C bond | -0.451 | 0.032 |